Computed conformers of Cc1ccccc1/N=N/[C@H]1C[C@H]2C[C@@H](C)C[C@@]23CNC[C@H]3O1 (isolated molecules, atoms numbered as in the SMILES, hydrogens last, from a machine-learned potential, ±0.4 kJ/mol)

| conformer | shape | relative energy (kJ/mol) |
| --- | --- | --- |
| 1 | C6-C7-N8-N9 -15°; N8-N9-C10-C11 93°; N9 on C10 equatorial; C13 on C12 equatorial; C16 on C17 equatorial; C18 on C17 axial; C20 on C21 equatorial | 0.0 |
| 2 | C6-C7-N8-N9 -19°; N8-N9-C10-C11 87°; N9 on C10 equatorial; C13 on C12 equatorial; C16 on C17 equatorial; C18 on C17 axial; C20 on C21 equatorial | 0.1 |
| 3 | C6-C7-N8-N9 18°; N8-N9-C10-C11 96°; N9 on C10 equatorial; C13 on C12 equatorial; C16 on C17 equatorial; C18 on C17 axial; C20 on C21 equatorial | 4.0 |
| 4 | C6-C7-N8-N9 0°; N8-N9-C10-C11 -114°; N9 on C10 equatorial; C13 on C12 equatorial; C16 on C17 equatorial; C18 on C17 axial; C20 on C21 equatorial | 6.0 |
| 5 | C6-C7-N8-N9 24°; N8-N9-C10-C11 -110°; N9 on C10 equatorial; C13 on C12 equatorial; C16 on C17 equatorial; C18 on C17 axial; C20 on C21 equatorial | 6.1 |